## Calculated vibrations (gas phase, harmonic)

### O=[N+]([O-])[C@H]1CSS[C@@H]2CCC[C@@H]2C1, C8H13NO2S2

Harmonic vibrations (cm^-1): 11, 49, 100, 133, 163, 203, 216, 241, 270, 293, 343, 369, 379, 487, 516, 531, 569, 610, 659, 688, 760, 808, 840, 847, 869, 889, 917, 935, 949, 964, 1020, 1025, 1050, 1092, 1108, 1146, 1174, 1202, 1217, 1245, 1263, 1272, 1300, 1305, 1309, 1323, 1343, 1347, 1357, 1380, 1392, 1399, 1418, 1459, 1485, 1487, 1496, 1511, 1610, 3013, 3041, 3042, 3046, 3049, 3051, 3052, 3097, 3102, 3110, 3118, 3126, 3145
Zero-point energy: 133.4 kcal/mol
Entropy at 298.15 K (vibrations below 60 cm^-1 counted as 60): 460.3 J/(mol K)
Rotational constants (GHz): 0.983, 0.476, 0.386

### O=[N+]([O-])[C@H]1CSc2cc(O[C@H]3C[C@@H](Cl)CN3)ccc21, C12H13ClN2O3S

Harmonic vibrations (cm^-1): 16, 28, 36, 47, 80, 87, 105, 156, 180, 198, 274, 286, 311, 339, 352, 373, 394, 421, 445, 477, 501, 529, 533, 599, 610, 652, 668, 701, 718, 737, 762, 799, 828, 849, 850, 853, 857, 891, 934, 953, 953, 972, 985, 1000, 1024, 1048, 1072, 1084, 1126, 1150, 1179, 1186, 1205, 1210, 1228, 1246, 1268, 1288, 1294, 1307, 1311, 1321, 1323, 1346, 1348, 1378, 1394, 1408, 1447, 1460, 1462, 1485, 1525, 1527, 1612, 1619, 1644, 3030, 3074, 3081, 3086, 3115, 3117, 3130, 3144, 3160, 3197, 3215, 3218, 3564
Zero-point energy: 154.4 kcal/mol
Entropy at 298.15 K (vibrations below 60 cm^-1 counted as 60): 552.8 J/(mol K)
Rotational constants (GHz): 0.615, 0.142, 0.138

### O=[N+]([O-])[C@H]1Cc2[nH]nnc2[C@H]1Sc1ncc(/C(=N/O)C(F)(F)F)[nH]1, C10H8F3N7O3S

Harmonic vibrations (cm^-1): 15, 22, 27, 48, 54, 72, 86, 108, 110, 146, 151, 195, 206, 240, 258, 267, 282, 311, 323, 344, 366, 377, 422, 435, 447, 499, 521, 523, 535, 550, 580, 622, 634, 650, 659, 689, 702, 710, 725, 733, 742, 776, 792, 843, 865, 882, 920, 995, 996, 1013, 1020, 1034, 1041, 1080, 1090, 1163, 1178, 1186, 1195, 1211, 1215, 1222, 1226, 1255, 1280, 1284, 1313, 1342, 1359, 1376, 1390, 1400, 1411, 1423, 1438, 1455, 1489, 1532, 1594, 1616, 1620, 1661, 3079, 3090, 3128, 3137, 3291, 3623, 3665, 3833
Zero-point energy: 132.1 kcal/mol
Entropy at 298.15 K (vibrations below 60 cm^-1 counted as 60): 623.7 J/(mol K)
Rotational constants (GHz): 0.492, 0.135, 0.128

### O=[N+]([O-])[C@H]1Cc2[nH]nnc2[C@H]1Sc1ncc(/C(=N\O)C(F)(F)F)[nH]1, C10H8F3N7O3S

Harmonic vibrations (cm^-1): 18, 20, 32, 47, 55, 75, 88, 109, 113, 138, 153, 194, 212, 216, 267, 274, 310, 324, 326, 362, 381, 389, 411, 426, 441, 495, 506, 540, 551, 561, 580, 635, 648, 653, 668, 688, 701, 716, 732, 734, 742, 745, 792, 843, 872, 882, 951, 995, 997, 1003, 1014, 1020, 1034, 1082, 1090, 1163, 1178, 1183, 1186, 1207, 1211, 1225, 1244, 1256, 1281, 1296, 1313, 1350, 1359, 1376, 1384, 1399, 1410, 1415, 1440, 1465, 1489, 1531, 1558, 1615, 1619, 1688, 3080, 3088, 3128, 3138, 3268, 3632, 3663, 3836
Zero-point energy: 132.3 kcal/mol
Entropy at 298.15 K (vibrations below 60 cm^-1 counted as 60): 621.4 J/(mol K)
Rotational constants (GHz): 0.459, 0.145, 0.138